# Bond dissociation enthalpies of COc1cnc(Br)cn1, computed (gas phase, 298.15 K, machine-learned potential, ±0.5 kcal/mol)

bond: radicals formed | bond dissociation enthalpy (kcal/mol)
C-O: [CH3] + [O]c1cnc(Br)cn1 | 72.0
C-Br: COc1cn[c]cn1 + [Br] | 78.5
C-H: [CH2]Oc1cnc(Br)cn1 + [H] | 98.9
C-O: C[O] + Brc1cn[c]cn1 | 104.8
C-H: COc1[c]nc(Br)cn1 + [H] | 108.6
C-H: COc1cnc(Br)[c]n1 + [H] | 109.4